Bond dissociation enthalpy by substituent, computed (isolated molecules, 298.15 K, from a machine-learned potential, ±1.8 kJ/mol)

substituent: molecule; product; bond dissociation enthalpy (kJ/mol)
dimethylamino: CN(C)C(N)(C#N)CN; CN(C)[C](C#N)CN + [NH2]; 300
silyl: N#CC(N)([SiH3])CN; N#C[C]([SiH3])CN + [NH2]; 311
methoxy: COC(N)(C#N)CN; CO[C](C#N)CN + [NH2]; 330
H: N#CC(N)CN; N#C[CH]CN + [NH2]; 333
methyl: CC(N)(C#N)CN; C[C](C#N)CN + [NH2]; 333
phenoxy: N#CC(N)(CN)Oc1ccccc1; N#C[C](CN)Oc1ccccc1 + [NH2]; 341